**Exchange of chlorine for hydroxyl with O by substituent (computed, isolated molecules, 298.15 K, ±3 kJ/mol)**

substituent	molecule	product	reaction enthalpy (kJ/mol)
acetoxy	CC(=O)OC(Cl)CCc1ccccc1	CC(=O)OC(O)CCc1ccccc1 + Cl	-13
fluoromethyl	FCC(Cl)CCc1ccccc1	OC(CF)CCc1ccccc1 + Cl	17
propynyl	CC#CC(Cl)CCc1ccccc1	CC#CC(O)CCc1ccccc1 + Cl	19
4-methoxyphenyl	COc1ccc(C(Cl)CCc2ccccc2)cc1	COc1ccc(C(O)CCc2ccccc2)cc1 + Cl	21
H	ClCCCc1ccccc1	OCCCc1ccccc1 + Cl	30